Calculated proton affinities (gas phase, 298.15 K, machine-learned potential, ±0.02 eV)

Cc1coc(O)n1:

ion formed: atom | proton affinity (eV)
Cc1coc(O)[nH+]1: N | 9.359
Cc1coc([OH2+])n1: O | 6.895

Cc1coc(S(C)(=O)=O)n1:

Cc1coc(S(C)(=O)=O)[nH+]1: N | 9.073
Cc1coc(S(C)(=O)=[OH+])n1: O | 8.316

Cc1coc([N+](=O)[O-])n1:

Cc1coc([N+](=O)[O-])[nH+]1: N | 8.615

Cc1cocn1:

Cc1coc[nH+]1: N | 9.251